# Calculated bond lengths and angles (gas phase, atoms numbered as in the SMILES, hydrogens last)

## OC[C@@H](O)[C@H](O)CCc1ccccc1

| bond | length (Å) |
| --- | --- |
| O1-C2 | 1.429 |
| C2-C3 | 1.518 |
| C3-O4 | 1.412 |
| C3-C5 | 1.532 |
| C5-O6 | 1.426 |
| C5-C7 | 1.516 |
| C7-C8 | 1.532 |
| C8-C9 | 1.505 |
| C9:C10 | 1.396 |
| C10:C11 | 1.390 |
| C11:C12 | 1.391 |
| C12:C13 | 1.390 |
| C13:C14 | 1.392 |
| C14:C9 | 1.395 |
| O1-H15 | 0.957 |
| C2-H16 | 1.094 |
| C2-H17 | 1.091 |
| C3-H18 | 1.093 |
| O4-H19 | 0.964 |
| C5-H20 | 1.096 |
| O6-H21 | 0.964 |
| C7-H22 | 1.091 |
| C7-H23 | 1.093 |
| C8-H24 | 1.089 |
| C8-H25 | 1.091 |
| C10-H26 | 1.083 |
| C11-H27 | 1.081 |
| C12-H28 | 1.081 |
| C13-H29 | 1.081 |
| C14-H30 | 1.083 |

| angle | value (degrees) |
| --- | --- |
| O1-C2-C3 | 108.8 |
| C2-C3-O4 | 111.4 |
| C2-C3-C5 | 112.0 |
| O4-C3-C5 | 110.6 |
| C3-C5-O6 | 109.6 |
| C3-C5-C7 | 112.1 |
| O6-C5-C7 | 107.3 |
| C5-C7-C8 | 112.9 |
| C7-C8-C9 | 112.3 |
| C8-C9-C10 | 120.5 |
| C8-C9-C14 | 121.0 |
| C10-C9-C14 | 118.5 |
| C9-C10-C11 | 121.0 |
| C10-C11-C12 | 120.1 |

## OC[C@@H](O)[C@@H](O)CF

| bond | length (Å) |
| --- | --- |
| O1-C2 | 1.420 |
| C2-C3 | 1.523 |
| C3-O4 | 1.420 |
| C3-C5 | 1.528 |
| C5-O6 | 1.415 |
| C5-C7 | 1.516 |
| C7-F8 | 1.402 |
| O1-H9 | 0.961 |
| C2-H10 | 1.091 |
| C2-H11 | 1.088 |
| C3-H12 | 1.092 |
| O4-H13 | 0.965 |
| C5-H14 | 1.092 |
| O6-H15 | 0.964 |
| C7-H16 | 1.086 |
| C7-H17 | 1.089 |

| angle | value (degrees) |
| --- | --- |
| O1-C2-C3 | 111.1 |
| C2-C3-O4 | 109.6 |
| C2-C3-C5 | 116.4 |
| O4-C3-C5 | 109.0 |
| C3-C5-O6 | 108.6 |
| C3-C5-C7 | 115.9 |
| O6-C5-C7 | 106.8 |
| C5-C7-F8 | 110.7 |

## OC[C@@H](O)[C@@H](O)Cc1ccc(Cl)cc1

| bond | length (Å) |
| --- | --- |
| O1-C2 | 1.413 |
| C2-C3 | 1.517 |
| C3-O4 | 1.418 |
| C3-C5 | 1.523 |
| C5-O6 | 1.426 |
| C5-C7 | 1.528 |
| C7-C8 | 1.504 |
| C8:C9 | 1.395 |
| C9:C10 | 1.392 |
| C10:C11 | 1.386 |
| C11-Cl12 | 1.731 |
| C11:C13 | 1.390 |
| C13:C14 | 1.388 |
| C14:C8 | 1.397 |
| O1-H15 | 0.962 |
| C2-H16 | 1.093 |
| C2-H17 | 1.090 |
| C3-H18 | 1.096 |
| O4-H19 | 0.962 |
| C5-H20 | 1.097 |
| O6-H21 | 0.962 |
| C7-H22 | 1.089 |
| C7-H23 | 1.090 |
| C9-H24 | 1.083 |
| C10-H25 | 1.080 |
| C13-H26 | 1.080 |
| C14-H27 | 1.082 |

| angle | value (degrees) |
| --- | --- |
| O1-C2-C3 | 112.7 |
| C2-C3-O4 | 106.4 |
| C2-C3-C5 | 115.5 |
| O4-C3-C5 | 110.9 |
| C3-C5-O6 | 103.8 |
| C3-C5-C7 | 115.4 |
| O6-C5-C7 | 111.0 |
| C5-C7-C8 | 110.7 |
| C7-C8-C9 | 121.3 |
| C7-C8-C14 | 120.4 |
| C9-C8-C14 | 118.2 |
| C8-C9-C10 | 121.3 |
| C9-C10-C11 | 119.1 |
| C10-C11-Cl12 | 119.6 |